Reaction enthalpies from bond strengths (computed, gas phase, 298.15 K, bond dissociation enthalpies in kJ/mol, ±2 kJ/mol):

C=CCC(N)C(F)F + hydrogen peroxide, OO -> OC(F)F + C=CCC(N)O
Broken: C-C in C=CCC(N)C(F)F 373.3, O-O in hydrogen peroxide, OO 209.5
Formed: C-O in OC(F)F 468.1, C-O in C=CCC(N)O 394.9
ΔH = 582.8 - 863.0 = -280.2 kJ/mol

C=CCC(N)CBr + hydrogen, [H][H] -> NCCBr + propene, C=CC
Broken: C-C in C=CCC(N)CBr 266.0, H-H in hydrogen, [H][H] 435.4
Formed: C-H in NCCBr 362.2, C-H in propene, C=CC 365.6
ΔH = 701.4 - 727.8 = -26.4 kJ/mol